Conformers, computed (gas phase, atoms numbered as in the SMILES, hydrogens last, ±0.004 eV):

C=C[C@H](O)/C=C\SC

| conformer | shape | relative energy (eV) |
| --- | --- | --- |
| 1 | C1-C2-C3-O4 -126°; C2-C3-O4-H13 53°; C2-C3-C5-C6 -87°; C5-C6-S7-C8 -156° | 0.000 |
| 2 | C1-C2-C3-O4 3°; C2-C3-O4-H13 -178°; C2-C3-C5-C6 -105°; C5-C6-S7-C8 -156° | 0.011 |
| 3 | C1-C2-C3-O4 7°; C2-C3-O4-H13 58°; C2-C3-C5-C6 -88°; C5-C6-S7-C8 -154° | 0.021 |

18
C=C[C@H](O)/C=C\SC conformer 1, 0.000 eV
C -0.3069 -2.4954 -0.9064
C 0.5991 -2.0406 -0.0423
C 1.2827 -0.7129 -0.1921
O 2.7003 -0.8630 -0.1707
C 0.9352 0.2073 0.9343
C -0.1397 1.0011 0.9469
S -1.3366 1.0398 -0.3272
C -1.9797 2.7039 -0.0708
H -0.7972 -3.4472 -0.7639
H -0.5899 -1.9119 -1.7731
H 0.8763 -2.6182 0.8325
H 0.9558 -0.2564 -1.1340
H 2.9315 -1.5180 -0.8327
H 1.5950 0.1854 1.7922
H -0.3505 1.6294 1.8034
H -1.2172 3.4507 -0.2733
H -2.8041 2.8331 -0.7672
H -2.3542 2.8131 0.9445

18
C=C[C@H](O)/C=C\SC conformer 2, 0.011 eV
C 3.2936 0.6212 -0.8042
C 1.9989 0.3305 -0.8984
C 0.9593 0.7445 0.0998
O 1.5775 1.5401 1.1007
C 0.3091 -0.4608 0.7127
C -0.9211 -0.9002 0.4260
S -1.9657 -0.1954 -0.7893
C -3.5609 -0.7286 -0.1425
H 3.9897 0.2815 -1.5569
H 3.6740 1.2039 0.0210
H 1.6215 -0.2544 -1.7289
H 0.1914 1.3275 -0.4241
H 0.9014 1.7735 1.7397
H 0.9136 -1.0083 1.4261
H -1.3137 -1.7855 0.9124
H -3.7617 -0.2702 0.8218
H -3.5932 -1.8124 -0.0586
H -4.3139 -0.4069 -0.8573

18
C=C[C@H](O)/C=C\SC conformer 3, 0.021 eV
C -0.4138 0.9586 -3.0701
C -0.0313 0.3258 -1.9631
C -0.9440 -0.0372 -0.8213
O -2.3098 0.2154 -1.1019
C -0.5974 0.7642 0.3954
C 0.3101 0.4047 1.3071
S 1.2873 -1.0426 1.1900
C 1.6243 -1.3172 2.9384
H 0.2970 1.1912 -3.8489
H -1.4389 1.2692 -3.2152
H 1.0062 0.0420 -1.8247
H -0.7896 -1.0983 -0.5862
H -2.5435 -0.2829 -1.8881
H -1.1079 1.7140 0.4908
H 0.5295 1.0496 2.1492
H 0.7121 -1.5590 3.4765
H 2.3114 -2.1572 2.9977
H 2.0980 -0.4406 3.3745

C(#C[C@H]1NCN[C@H]2CC[C@H]12)c1cc[nH]c1/N=C/c1cc[nH]c1

| conformer | shape | relative energy (eV) |
| --- | --- | --- |
| 1 | N14-C15-N16-C17 -171°; N16-C17-C18-C19 0°; C2 on C3 equatorial; C8 on C7 equatorial; C9 on C10 equatorial | 0.000 |
| 2 | N14-C15-N16-C17 -170°; N16-C17-C18-C19 0°; C2 on C3 equatorial; C8 on C7 equatorial; C9 on C10 equatorial | 0.011 |
| 3 | N14-C15-N16-C17 166°; N16-C17-C18-C19 0°; C2 on C3 equatorial; C8 on C7 equatorial; C9 on C10 equatorial | 0.013 |
| 4 | N14-C15-N16-C17 -169°; N16-C17-C18-C19 -180°; C2 on C3 equatorial; C8 on C7 equatorial; C9 on C10 equatorial | 0.040 |
| 5 | N14-C15-N16-C17 -166°; N16-C17-C18-C19 -179°; C2 on C3 equatorial; C8 on C7 equatorial; C9 on C10 equatorial | 0.048 |

C(#C[C@H]1NCN[C@H]2CC[C@@H]12)c1cc[nH]c1/N=C\c1cc[nH]c1

| conformer | shape | relative energy (eV) |
| --- | --- | --- |
| 1 | N14-C15-N16-C17 -138°; N16-C17-C18-C19 -178° | 0.000 |
| 2 | N14-C15-N16-C17 138°; N16-C17-C18-C19 178° | 0.039 |
| 3 | N14-C15-N16-C17 138°; N16-C17-C18-C19 -9° | 0.060 |
| 4 | N14-C15-N16-C17 -136°; N16-C17-C18-C19 -179° | 0.083 |
| 5 | N14-C15-N16-C17 138°; N16-C17-C18-C19 -9° | 0.152 |